A distorted molecule: calculated positions (Å) and forces (kJ/mol/Å, ±0.9); atoms in the order of the SMILES, hydrogens last

**C=CCCOS(C)(=O)=O**

Energy above the relaxed shape: 521.3 kJ/mol

Positions:
C1 1.303 -1.892 2.090
C2 1.505 -1.642 0.686
C3 1.842 -0.088 0.261
C4 0.995 0.351 -0.806
O5 -0.326 0.478 -0.108
S6 -1.356 0.889 -1.233
C7 -2.674 0.947 -0.088
O8 -1.703 -0.118 -2.106
O9 -1.280 2.211 -1.682
H10 0.940 -2.718 2.311
H11 1.210 -0.818 2.808
H12 1.594 -2.271 0.183
H13 2.949 -0.073 -0.157
H14 1.927 0.610 1.049
H15 0.853 -0.521 -1.598
H16 1.235 1.384 -1.242
H17 -3.594 1.308 -0.598
H18 -2.834 -0.033 0.351
H19 -2.449 1.733 0.633

Forces:
C1 249.5 1138.6 -486.9
C2 -161.7 1890.7 1800.9
C3 408.4 -395.6 -46.2
C4 -175.7 -14.0 -191.3
O5 123.8 33.9 -228.8
S6 -417.6 137.4 460.4
C7 -111.4 73.4 16.7
O8 71.2 -310.0 -286.7
O9 190.8 184.4 -110.8
H10 -271.2 -724.0 274.9
H11 27.0 -367.4 -191.8
H12 206.5 -1624.5 -1384.0
H13 -184.4 -27.4 56.0
H14 -49.5 34.2 119.2
H15 41.0 209.6 117.6
H16 -21.2 -162.4 38.7
H17 67.0 -51.0 1.6
H18 -1.6 11.0 15.8
H19 9.4 -36.6 24.2